Calculated isomers (isolated molecules, 298.15 K)

**C10H10N2O3S (±0.3 kcal/mol)**

isomer: ΔH relative to the lowest isomer listed (kcal/mol)
- CS/C=N/C(=O)Cc1ccc([N+](=O)[O-])cc1: 0.0
- CS/C=N\C(=O)Cc1ccc([N+](=O)[O-])cc1: 2.9

**C3H6FN (±0.15 kcal/mol)**

- C[C@H]1N[C@H]1F: 0.0
- C[C@H]1N[C@@H]1F: 0.3

**C18H24N2O (±0.3 kcal/mol)**

- c1ccc(/N=N/[C@H]2[C@H]3CCCC[C@@H]3C[C@@H]3OCC[C@@H]23)cc1: 0.0
- c1ccc(/N=N/[C@H]2[C@H]3CCCC[C@H]3C[C@H]3OCC[C@@H]23)cc1: 3.8
- c1ccc(/N=N/[C@H]2[C@@H]3CCCC[C@@H]3C[C@H]3OCC[C@H]23)cc1: 6.2
- c1ccc(/N=N/[C@H]2[C@H]3CCCC[C@H]3C[C@@H]3OCC[C@@H]23)cc1: 9.2

**C17H26N2O3 (±0.3 kcal/mol)**

- COC(=O)[C@H]1CCC[C@H]([C@@H](O)[C@H]2CCCCc3cn[nH]c32)C1: 0.0
- COC(=O)[C@H]1CCC[C@H]([C@H](O)[C@H]2CCCCc3cn[nH]c32)C1: 1.7
- COC(=O)[C@H]1CCC[C@H]([C@@H](O)[C@@H]2CCCCc3cn[nH]c32)C1: 3.1

**C8H9N5O2S2 (±0.7 kcal/mol)**

- NS(=O)(=O)c1ccc(SCc2nnn[nH]2)cc1: 0.0
- O=C(NO)c1csc(NCSc2cn[nH]n2)c1: 24.7
- CO[C@H](Sc1noc(SC)n1)c1nccnn1: 43.1

**C6H9FO (±0.4 kcal/mol)**

- CC/C=C/C(=O)CF: 0.0
- O[C@H](F)/C=C/C1CC1: 14.2
- OCC[C@H]1C=C(F)C1: 22.0
- OCCC=C=CCF: 27.8
- COCC1=C[C@H](F)C1: 32.0

**C13H12N2O4S (±0.9 kcal/mol)**

- CC(=O)c1ncc(/C=N/c2ccccc2S(C)(=O)=O)o1: 0.0
- O=C[C@H]1C[C@@H](O)[C@@H]1S(=O)(=O)c1ccc2cncnc2c1: 3.6
- COC(=O)c1ccsc1NCc1cccc([N+](=O)[O-])c1: 30.1
- CCOc1ccc(Sc2ccc(O)c([N+](=O)[O-])c2)nc1: 42.1

**C13H23N (±0.2 kcal/mol)**

- C1CCC[C@H]2N[C@H]3CCC[C@H]3[C@H]2CC1: 0.0
- C1CCC[C@H]2N[C@H]3CCC[C@@H]3[C@@H]2CC1: 8.0
- C1CCC[C@H]2N[C@H]3CCC[C@@H]3[C@H]2CC1: 8.2
- C1CCC[C@H]2N[C@@H]3CCC[C@H]3[C@H]2CC1: 10.0